## Calculated geometry and vibrations (gas phase, Å, at the energy minimum)

### CN(CCc1ccccc1)C(=O)CC(F)(F)F, C12H14F3NO

31
CN(CCc1ccccc1)C(=O)CC(F)(F)F C12H14F3NO
C -1.8945 -0.2596 2.8022
F -2.3183 -2.0808 -2.4337
C -0.1055 0.9372 1.7173
N 0.9694 0.7404 -1.3138
C 1.7773 1.9383 -1.4722
H -1.8979 1.8581 2.4488
H 0.6067 -2.3640 1.9064
H 1.0377 -1.3088 -0.9239
H 2.4610 0.6488 0.9423
C -1.3515 0.9324 2.3362
C -0.3740 0.9024 -1.4597
C -1.2866 -0.3073 -1.3081
F -1.7497 -0.3778 -3.6235
H 2.8069 1.6398 -1.6563
H 0.3060 1.8690 1.3503
H -1.5943 -2.3756 3.0189
C -1.3982 -1.1178 -2.5737
F -0.2435 -1.7275 -2.8912
H 2.5171 -1.1022 1.0892
C -1.1829 -1.4459 2.6518
H -2.8625 -0.2640 3.2827
C 0.6105 -0.2478 1.5479
C 1.8934 -0.2667 0.7674
H 1.4022 2.5150 -2.3112
H 2.5746 -0.5512 -1.2639
H -2.2755 0.0869 -1.0918
C 0.0592 -1.4374 2.0272
C 1.6285 -0.4176 -0.7375
H 1.7429 2.5749 -0.5855
H -0.9965 -0.9769 -0.5027
O -0.8617 1.9856 -1.7401

Vibrational wavenumbers, cm⁻¹: 35, 37, 51, 56, 82, 85, 99, 122, 139, 191, 260, 282, 324, 344, 364, 413, 437, 450, 468, 506, 530, 542, 578, 589, 628, 631, 714, 721, 769, 778, 803, 862, 867, 912, 933, 950, 960, 990, 1003, 1009, 1019, 1050, 1053, 1092, 1102, 1140, 1154, 1174, 1179, 1200, 1214, 1233, 1264, 1284, 1310, 1316, 1334, 1362, 1368, 1379, 1395, 1443, 1467, 1479, 1488, 1489, 1498, 1515, 1532, 1535, 1631, 1653, 1720, 3031, 3045, 3060, 3094, 3104, 3110, 3150, 3162, 3165, 3167, 3174, 3188, 3198, 3209
Zero-point energy: 155.0 kcal/mol
Entropy at 298.15 K (vibrations below 60 cm^-1 counted as 60): 540.5 J/(mol K)
Rotational constants (GHz): 0.617, 0.366, 0.306

### CN(CCc1ccccc1)C(=O)CCC#N, C13H16N2O

32
CN(CCc1ccccc1)C(=O)CCC#N C13H16N2O
H 3.0408 0.0808 0.7549
C -2.0863 0.5049 2.7631
C 0.6202 0.4390 -2.5294
H -0.5536 1.6837 0.0900
H 1.7350 -0.9651 2.6484
H -3.9756 0.2224 1.7804
C -0.4487 -1.7326 -2.9745
H 0.0926 -0.3815 -4.4577
C 2.0187 0.3673 0.9974
H 0.8268 2.6329 0.6487
H 1.4446 -1.2016 -3.6587
N -1.2117 -2.4815 -2.5342
C -2.9189 -0.0049 1.7710
H -0.6224 -1.7547 -0.0022
H 0.4880 2.5415 -1.0707
C 1.3021 -0.8203 1.6570
H -3.0227 -1.2340 0.0071
H -0.3634 0.8065 -2.2412
C 0.4726 1.9770 -0.1421
C -0.7263 0.2141 2.7487
N 1.3653 0.8319 -0.2215
C -1.0265 -1.1132 0.7709
O 2.1022 -0.9964 -1.3213
H -2.4963 1.1254 3.5479
H 1.5017 -1.7139 1.0690
H 1.1417 1.2605 -3.0246
H -0.0825 0.6158 3.5220
C 0.4777 -0.7294 -3.5006
C 1.4234 0.0223 -1.3049
C -2.3865 -0.8192 0.7766
C -0.1799 -0.5919 1.7493
H 2.0476 1.2142 1.6815

Vibrational wavenumbers, cm⁻¹: 24, 40, 60, 67, 74, 106, 122, 143, 183, 216, 240, 266, 329, 351, 365, 378, 415, 423, 489, 505, 557, 593, 610, 616, 628, 718, 745, 768, 778, 848, 870, 886, 924, 953, 964, 995, 1010, 1012, 1015, 1019, 1039, 1048, 1072, 1104, 1143, 1147, 1171, 1198, 1210, 1222, 1233, 1243, 1262, 1323, 1332, 1351, 1365, 1370, 1384, 1394, 1454, 1465, 1470, 1474, 1485, 1496, 1500, 1510, 1532, 1535, 1630, 1652, 1716, 2297, 3030, 3051, 3053, 3064, 3080, 3108, 3111, 3115, 3126, 3136, 3144, 3162, 3178, 3185, 3194, 3205
Zero-point energy: 168.8 kcal/mol
Entropy at 298.15 K (vibrations below 60 cm^-1 counted as 60): 527.5 J/(mol K)
Rotational constants (GHz): 0.761, 0.434, 0.343

### CN(CCc1ccccc1)C(=O)CCN, C12H18N2O

33
CN(CCc1ccccc1)C(=O)CCN C12H18N2O
H -2.9822 1.1322 2.9426
H -2.9136 -1.0812 1.0696
C 1.8112 -1.6433 1.2074
N -2.7418 -0.7033 1.9932
H -0.2233 -1.5740 0.5336
H 1.3384 1.3083 0.2709
C -0.2352 0.6361 -2.1601
H -1.1212 0.7883 -2.7745
C 0.0658 -0.8669 -2.0717
H 4.5297 -1.1135 -0.7407
C -2.9207 0.7468 1.9250
H 3.9236 -1.6392 1.6014
H 1.1834 2.5080 -1.0201
C 0.8172 -1.4739 0.2487
C 3.1507 -1.5076 0.8575
H -0.8161 1.1215 1.7920
N -0.4565 1.2510 -0.8579
H 1.5364 -1.8802 2.2259
C 3.4905 -1.2090 -0.4582
C 2.4937 -1.0356 -1.4122
H 0.2647 2.7088 0.4637
C -1.7232 1.3836 1.2446
H -0.8510 -1.3829 -1.7935
H 2.7635 -0.8002 -2.4348
H -3.4321 -1.1082 2.6109
H -3.8323 1.0426 1.3986
H -1.8131 2.4729 1.2592
C -1.5899 0.9149 -0.1925
O -2.4662 0.2437 -0.7304
H 0.3584 -1.2120 -3.0651
C 0.6413 1.9749 -0.2420
H 0.6033 1.1576 -2.6202
C 1.1467 -1.1602 -1.0706

Vibrational wavenumbers, cm⁻¹: 29, 44, 60, 71, 95, 110, 133, 176, 192, 238, 265, 303, 329, 351, 373, 414, 425, 446, 504, 519, 578, 596, 621, 628, 716, 752, 768, 777, 867, 882, 892, 915, 924, 951, 960, 993, 1008, 1018, 1020, 1041, 1049, 1072, 1104, 1122, 1136, 1149, 1171, 1181, 1199, 1220, 1234, 1243, 1247, 1324, 1332, 1350, 1360, 1366, 1384, 1394, 1431, 1454, 1455, 1472, 1485, 1496, 1499, 1505, 1507, 1533, 1536, 1631, 1645, 1652, 1706, 3020, 3029, 3036, 3051, 3062, 3083, 3090, 3107, 3111, 3124, 3150, 3163, 3168, 3183, 3193, 3205, 3501, 3588
Zero-point energy: 180.8 kcal/mol
Entropy at 298.15 K (vibrations below 60 cm^-1 counted as 60): 514.9 J/(mol K)
Rotational constants (GHz): 0.944, 0.422, 0.362

### CN(CCc1ccccc1)C(=O)CF, C11H14FNO

28
CN(CCc1ccccc1)C(=O)CF C11H14FNO
C 0.2624 -1.8719 0.1547
N -1.0566 -1.5578 -0.3659
H 0.5077 0.4593 -1.7258
H -1.2752 0.9088 1.2945
C -0.1568 -0.2244 -2.2556
H 3.1422 2.5819 -0.1507
C -0.3044 1.2719 0.9825
C -1.3031 -0.6660 -1.3597
C -2.1949 -1.9549 0.4426
C 0.7977 0.4181 1.0213
O -2.4183 -0.2079 -1.5635
H 1.0010 -1.7300 -0.6278
H 2.9037 0.2574 0.6391
C 2.0386 0.9083 0.6109
C 0.6350 -1.0299 1.3839
H -3.0559 -2.1059 -0.2006
C -0.1756 2.5797 0.5262
H 1.5673 -1.4231 1.7922
H -2.4593 -1.1959 1.1821
H 0.2703 -2.9301 0.4211
F 0.5977 -1.2954 -2.7180
H -1.0431 3.2235 0.4908
C 2.1738 2.2168 0.1612
H -0.6038 0.2722 -3.1108
H -0.1306 -1.1475 2.1523
H 1.1646 4.0698 -0.2447
H -1.9479 -2.8813 0.9569
C 1.0635 3.0543 0.1109

Vibrational wavenumbers, cm⁻¹: 43, 56, 61, 99, 104, 117, 145, 175, 237, 269, 322, 352, 409, 412, 437, 484, 506, 572, 583, 629, 694, 713, 739, 769, 780, 861, 911, 934, 961, 989, 999, 1008, 1019, 1027, 1050, 1065, 1070, 1101, 1137, 1153, 1174, 1200, 1214, 1234, 1261, 1288, 1310, 1335, 1362, 1368, 1394, 1399, 1445, 1480, 1488, 1490, 1499, 1502, 1513, 1533, 1536, 1631, 1654, 1717, 3030, 3045, 3056, 3071, 3094, 3107, 3154, 3157, 3158, 3168, 3176, 3188, 3198, 3209
Zero-point energy: 147.0 kcal/mol
Entropy at 298.15 K (vibrations below 60 cm^-1 counted as 60): 485.8 J/(mol K)
Rotational constants (GHz): 0.974, 0.535, 0.511

### CN(CCc1ccccc1)C(=O)CN, C11H16N2O

30
CN(CCc1ccccc1)C(=O)CN C11H16N2O
H 2.0494 1.5176 -1.6600
H -0.5785 0.4323 3.6503
C -1.2781 0.8869 -2.0735
C 0.1355 -1.0671 1.6968
H -0.8230 0.3270 -4.0970
C -0.9299 -0.0116 -3.0763
C 1.1922 1.0634 0.9664
H 0.9365 -1.5501 1.1428
H 0.1216 -1.5096 2.6947
H 0.2204 1.9422 3.1504
C -1.4138 0.4494 -0.7598
H 1.4189 -0.4005 -0.6138
H -1.6767 1.1587 0.0144
H 2.7700 -0.2942 0.4988
H -2.0038 -0.8348 1.5576
H -0.4638 -2.0571 -3.5349
H -1.2910 1.4557 2.3889
C -0.3526 1.0862 2.8099
H -0.6882 -2.8241 -1.2008
H 3.0505 1.9819 -0.4940
N 2.7243 1.1632 -0.9940
C -1.1951 -0.8880 -0.4281
N 0.4298 0.3445 1.8393
O 1.2509 2.2827 1.0315
H -1.4081 -2.4106 1.0566
C -0.8574 -1.7824 -1.4446
C 2.0378 0.2996 -0.0556
H -1.4416 1.9287 -2.3104
C -1.2095 -1.3388 1.0043
C -0.7267 -1.3511 -2.7599

Vibrational wavenumbers, cm⁻¹: 36, 50, 67, 82, 87, 106, 145, 169, 212, 241, 270, 332, 366, 402, 413, 434, 490, 506, 571, 574, 622, 629, 714, 766, 778, 780, 861, 908, 928, 937, 957, 959, 985, 990, 1007, 1019, 1050, 1054, 1099, 1122, 1148, 1158, 1173, 1188, 1200, 1202, 1234, 1260, 1314, 1334, 1351, 1362, 1366, 1395, 1410, 1441, 1468, 1482, 1487, 1489, 1499, 1510, 1532, 1534, 1631, 1653, 1683, 1715, 3023, 3029, 3041, 3050, 3091, 3100, 3111, 3130, 3160, 3166, 3176, 3188, 3197, 3208, 3496, 3570
Zero-point energy: 162.5 kcal/mol
Entropy at 298.15 K (vibrations below 60 cm^-1 counted as 60): 498.1 J/(mol K)
Rotational constants (GHz): 0.944, 0.593, 0.470

### CN(CCc1ccccc1)C(=O)CO, C11H15NO2

29
CN(CCc1ccccc1)C(=O)CO C11H15NO2
C 2.9384 1.8063 -0.2948
H 2.9361 2.8421 1.5859
H -0.8766 -3.6045 -0.3484
C 2.3349 2.3479 0.8357
H -1.2469 0.3388 2.1150
C 0.7763 1.1003 -1.0933
H 0.1667 0.6213 -1.8496
H -2.7013 0.0606 1.1436
H 2.6151 0.7700 -2.1471
H 0.4925 2.6820 1.8823
O -1.6547 -3.2417 -2.2125
H -1.8236 1.3477 -0.6996
H -1.7330 2.3191 0.7682
H -0.0393 -1.8279 2.2378
H 0.1177 -2.5938 -1.4051
C 0.9570 2.2583 1.0002
N -1.0078 -1.0010 0.5720
H 0.9337 -0.6919 1.2824
H 0.6213 -2.3150 0.6742
C -1.3141 1.4506 0.2570
O -2.5509 -1.1052 -1.0702
H 4.0090 1.8754 -0.4249
C 0.1912 -1.4876 1.2270
H -2.3712 -2.5922 -2.2865
C -0.9114 -2.8184 -1.1080
C 2.1548 1.1850 -1.2614
C -1.6235 0.2087 1.1003
C 0.1617 1.6299 0.0413
C -1.5521 -1.5650 -0.5214

Vibrational wavenumbers, cm⁻¹: 17, 51, 64, 70, 102, 123, 148, 187, 245, 264, 349, 373, 380, 413, 415, 495, 503, 512, 580, 604, 620, 629, 715, 766, 778, 805, 864, 895, 926, 957, 990, 1007, 1018, 1024, 1038, 1042, 1050, 1103, 1122, 1154, 1163, 1174, 1198, 1217, 1234, 1246, 1277, 1308, 1326, 1335, 1360, 1374, 1397, 1439, 1475, 1484, 1486, 1497, 1499, 1510, 1511, 1533, 1554, 1631, 1653, 1708, 3010, 3036, 3046, 3052, 3059, 3100, 3110, 3122, 3165, 3169, 3174, 3185, 3195, 3207, 3664
Zero-point energy: 154.8 kcal/mol
Entropy at 298.15 K (vibrations below 60 cm^-1 counted as 60): 490.7 J/(mol K)
Rotational constants (GHz): 1.242, 0.426, 0.384